Bonds broken and formed, calculated (isolated molecules, 298.15 K, bond dissociation enthalpies in kcal/mol, ±0.6 kcal/mol)

CN(C)CCc1ccc(C#N)cc1 + Br -> CN(C)CBr + Cc1ccc(C#N)cc1; broken C-C in CN(C)CCc1ccc(C#N)cc1 68.5, Br-H in Br 87.2; formed C-Br in CN(C)CBr 69.2, C-H in Cc1ccc(C#N)cc1 89.2; ΔH 155.7 - 158.4 = -2.7 kcal/mol

O=CCCOc1ccccc1 + Br -> BrCCOc1ccccc1 + C=O; broken C-C in O=CCCOc1ccccc1 84.2, Br-H in Br 87.2; formed C-Br in BrCCOc1ccccc1 71.1, C-H in C=O 88.1; ΔH 171.4 - 159.2 = 12.2 kcal/mol